Bond lengths and angles (calculated, gas phase, atoms numbered as in the SMILES, hydrogens last)

C[Si](C)(C)CC(=O)SCC1CCC1

| bond | length (Å) |
| --- | --- |
| C1-Si2 | 1.861 |
| Si2-C3 | 1.865 |
| Si2-C4 | 1.866 |
| Si2-C5 | 1.900 |
| C5-C6 | 1.493 |
| C6=O7 | 1.210 |
| C6-S8 | 1.779 |
| S8-C9 | 1.807 |
| C9-C10 | 1.510 |
| C10-C11 | 1.544 |
| C11-C12 | 1.545 |
| C12-C13 | 1.544 |
| C13-C10 | 1.547 |
| C1-H14 | 1.091 |
| C1-H15 | 1.090 |
| C1-H16 | 1.091 |
| C3-H17 | 1.091 |
| C3-H18 | 1.091 |
| C3-H19 | 1.091 |
| C4-H20 | 1.091 |
| C4-H21 | 1.091 |
| C4-H22 | 1.091 |
| C5-H23 | 1.092 |
| C5-H24 | 1.091 |
| C9-H25 | 1.089 |
| C9-H26 | 1.091 |
| C10-H27 | 1.091 |
| C11-H28 | 1.091 |
| C11-H29 | 1.088 |
| C12-H30 | 1.089 |
| C12-H31 | 1.087 |
| C13-H32 | 1.087 |
| C13-H33 | 1.091 |

| angle | value (degrees) |
| --- | --- |
| C1-Si2-C3 | 110.4 |
| C1-Si2-C4 | 111.0 |
| C1-Si2-C5 | 108.4 |
| C3-Si2-C4 | 110.6 |
| C3-Si2-C5 | 109.2 |
| C4-Si2-C5 | 107.2 |
| Si2-C5-C6 | 110.8 |
| C5-C6-O7 | 124.0 |
| C5-C6-S8 | 113.4 |
| O7-C6-S8 | 122.5 |
| C6-S8-C9 | 99.2 |
| S8-C9-C10 | 112.5 |
| C9-C10-C11 | 119.0 |
| C9-C10-C13 | 118.0 |

C[C@H]1CC[C@@](Br)(S(N)(=O)=O)CNC1

| bond | length (Å) |
| --- | --- |
| C1-C2 | 1.524 |
| C2-C3 | 1.530 |
| C3-C4 | 1.533 |
| C4-C5 | 1.529 |
| C5-Br6 | 1.960 |
| C5-S7 | 1.816 |
| S7-N8 | 1.625 |
| S7=O9 | 1.423 |
| S7=O10 | 1.428 |
| C5-C11 | 1.532 |
| C11-N12 | 1.450 |
| N12-C13 | 1.458 |
| C13-C2 | 1.524 |
| C1-H14 | 1.091 |
| C1-H15 | 1.090 |
| C1-H16 | 1.089 |
| C2-H17 | 1.095 |
| C3-H18 | 1.092 |
| C3-H19 | 1.092 |
| C4-H20 | 1.089 |
| C4-H21 | 1.091 |
| N8-H22 | 1.010 |
| N8-H23 | 1.008 |
| C11-H24 | 1.087 |
| C11-H25 | 1.098 |
| N12-H26 | 1.007 |
| C13-H27 | 1.091 |
| C13-H28 | 1.101 |

| angle | value (degrees) |
| --- | --- |
| C1-C2-C3 | 110.2 |
| C1-C2-C13 | 109.2 |
| C3-C2-C13 | 113.5 |
| C2-C3-C4 | 113.8 |
| C3-C4-C5 | 115.6 |
| C4-C5-Br6 | 108.3 |
| C4-C5-S7 | 111.9 |
| C4-C5-C11 | 114.0 |
| Br6-C5-S7 | 106.8 |
| Br6-C5-C11 | 108.9 |
| S7-C5-C11 | 106.7 |
| C5-S7-N8 | 108.4 |
| C5-S7-O9 | 107.0 |
| C5-S7-O10 | 105.8 |

COC(=O)/C=C/C=C/C=C/[Si](C)(C)C

| bond | length (Å) |
| --- | --- |
| C1-O2 | 1.430 |
| O2-C3 | 1.346 |
| C3=O4 | 1.208 |
| C3-C5 | 1.473 |
| C5=C6 | 1.343 |
| C6-C7 | 1.442 |
| C7=C8 | 1.349 |
| C8-C9 | 1.448 |
| C9=C10 | 1.348 |
| C10-Si11 | 1.863 |
| Si11-C12 | 1.868 |
| Si11-C13 | 1.868 |
| Si11-C14 | 1.867 |
| C1-H15 | 1.087 |
| C1-H16 | 1.084 |
| C1-H17 | 1.087 |
| C5-H18 | 1.081 |
| C6-H19 | 1.084 |
| C7-H20 | 1.085 |
| C8-H21 | 1.085 |
| C9-H22 | 1.087 |
| C10-H23 | 1.090 |
| C12-H24 | 1.090 |
| C12-H25 | 1.091 |
| C12-H26 | 1.091 |
| C13-H27 | 1.090 |
| C13-H28 | 1.091 |
| C13-H29 | 1.091 |
| C14-H30 | 1.091 |
| C14-H31 | 1.091 |
| C14-H32 | 1.091 |

| angle | value (degrees) |
| --- | --- |
| C1-O2-C3 | 114.3 |
| O2-C3-O4 | 123.3 |
| O2-C3-C5 | 110.8 |
| O4-C3-C5 | 125.8 |
| C3-C5-C6 | 120.3 |
| C5-C6-C7 | 124.0 |
| C6-C7-C8 | 122.9 |
| C7-C8-C9 | 123.6 |
| C8-C9-C10 | 124.2 |
| C9-C10-Si11 | 124.6 |
| C10-Si11-C12 | 109.0 |
| C10-Si11-C13 | 109.0 |
| C10-Si11-C14 | 109.2 |
| C12-Si11-C13 | 109.3 |

COC(=O)/C=C/C=C\C=C/[Si](C)(C)C

| bond | length (Å) |
| --- | --- |
| C1-O2 | 1.431 |
| O2-C3 | 1.345 |
| C3=O4 | 1.207 |
| C3-C5 | 1.474 |
| C5=C6 | 1.343 |
| C6-C7 | 1.444 |
| C7=C8 | 1.353 |
| C8-C9 | 1.449 |
| C9=C10 | 1.350 |
| C10-Si11 | 1.874 |
| Si11-C12 | 1.870 |
| Si11-C13 | 1.867 |
| Si11-C14 | 1.870 |
| C1-H15 | 1.084 |
| C1-H16 | 1.087 |
| C1-H17 | 1.087 |
| C5-H18 | 1.081 |
| C6-H19 | 1.082 |
| C7-H20 | 1.084 |
| C8-H21 | 1.083 |
| C9-H22 | 1.084 |
| C10-H23 | 1.088 |
| C12-H24 | 1.090 |
| C12-H25 | 1.092 |
| C12-H26 | 1.091 |
| C13-H27 | 1.091 |
| C13-H28 | 1.091 |
| C13-H29 | 1.091 |
| C14-H30 | 1.091 |
| C14-H31 | 1.091 |
| C14-H32 | 1.090 |

| angle | value (degrees) |
| --- | --- |
| C1-O2-C3 | 114.2 |
| O2-C3-O4 | 123.3 |
| O2-C3-C5 | 110.9 |
| O4-C3-C5 | 125.7 |
| C3-C5-C6 | 120.2 |
| C5-C6-C7 | 123.1 |
| C6-C7-C8 | 125.6 |
| C7-C8-C9 | 126.1 |
| C8-C9-C10 | 124.3 |
| C9-C10-Si11 | 128.5 |
| C10-Si11-C12 | 110.8 |
| C10-Si11-C13 | 106.7 |
| C10-Si11-C14 | 110.8 |
| C12-Si11-C13 | 109.3 |